Calculated positions (Å), displacements from the relaxed shape (Å), forces (eV/Å, ±0.009) and work on the way back, half of force times distance (eV), distorted molecules. Atoms in the order of the SMILES, hydrogens last

# COc1ccc([C@H]2CC[C@@H]2CC(C)=O)cc1

Positions:
C1 1.811 3.071 3.465
O2 2.122 2.904 2.081
C3 1.243 2.231 1.374
C4 1.589 2.149 0.013
C5 0.735 1.347 -0.911
C6 -0.446 0.635 -0.317
C7 -1.330 -0.167 -1.226
C8 -1.604 0.162 -2.705
C9 -1.525 -1.302 -3.020
C10 -0.736 -1.504 -1.731
C11 -0.914 -2.722 -0.862
C12 -0.350 -2.523 0.447
C13 1.060 -2.357 0.607
O14 -1.073 -2.673 1.463
C15 -0.680 0.825 1.031
C16 0.038 1.568 1.836
H17 2.597 3.683 3.830
H18 0.781 3.566 3.597
H19 1.815 2.069 3.976
H20 2.393 2.576 -0.288
H21 0.966 1.237 -1.852
H22 -2.352 -0.382 -0.685
H23 -2.575 0.674 -2.884
H24 -0.791 0.703 -3.119
H25 -2.540 -1.801 -2.912
H26 -1.025 -1.554 -4.046
H27 0.406 -1.240 -1.987
H28 -2.011 -2.964 -0.827
H29 -0.383 -3.620 -1.336
H30 1.697 -2.981 -0.015
H31 1.459 -2.496 1.732
H32 1.415 -1.310 0.320
H33 -1.609 0.290 1.475
H34 -0.245 1.681 2.919

Displacements:
C1 0.015 -0.004 -0.026
O2 0.054 -0.063 -0.027
C3 0.040 0.012 0.003
C4 0.088 0.040 0.003
C5 0.055 -0.021 -0.090
C6 0.012 -0.082 0.012
C7 -0.030 -0.008 -0.024
C8 -0.012 -0.034 -0.025
C9 -0.019 0.008 -0.007
C10 -0.039 -0.006 -0.018
C11 0.000 0.022 0.009
C12 -0.003 0.065 -0.078
C13 -0.078 -0.008 -0.041
O14 -0.007 -0.052 -0.038
C15 0.058 -0.017 0.005
C16 -0.040 -0.014 -0.046
H17 0.009 -0.008 -0.075
H18 -0.051 0.012 -0.070
H19 0.009 -0.027 0.003
H20 0.015 -0.036 0.081
H21 0.032 -0.057 0.018
H22 -0.110 0.001 0.009
H23 -0.054 -0.045 0.008
H24 -0.026 -0.042 0.008
H25 -0.058 -0.013 0.017
H26 0.017 0.051 -0.095
H27 0.040 0.106 -0.070
H28 -0.032 -0.014 -0.056
H29 0.055 -0.017 0.015
H30 -0.001 0.023 0.003
H31 0.013 0.002 0.054
H32 0.062 0.009 -0.039
H33 -0.009 -0.042 0.037
H34 -0.070 0.035 -0.009

Forces:
C1 -1.556 -0.733 -0.125
O2 0.382 0.938 1.888
C3 -1.877 -1.723 -2.158
C4 -7.447 -4.908 0.313
C5 -1.867 0.633 8.780
C6 2.592 2.223 -2.571
C7 -1.430 -0.763 1.664
C8 -1.662 1.092 0.768
C9 -0.394 -1.769 -2.110
C10 2.529 0.849 -0.745
C11 -0.768 -1.292 -2.802
C12 -2.673 -1.630 3.963
C13 4.476 1.848 2.317
O14 1.071 0.655 -1.685
C15 -4.393 -3.158 -1.234
C16 3.694 3.280 3.678
H17 0.421 0.511 0.534
H18 1.559 -0.649 -0.137
H19 -0.068 0.965 -0.371
H20 5.095 2.769 -2.059
H21 1.206 -0.411 -4.868
H22 1.799 0.322 -0.910
H23 0.804 -0.183 -0.104
H24 0.622 0.603 -0.522
H25 1.165 0.517 -0.403
H26 -1.037 0.085 1.914
H27 -2.211 -0.856 0.707
H28 1.054 0.204 0.284
H29 -0.653 1.053 0.513
H30 -0.321 -0.343 -0.215
H31 -1.337 0.242 -2.491
H32 -0.704 -1.060 0.333
H33 1.614 0.929 -0.795
H34 0.318 -0.242 -1.354

Work:
C1 0.009
O2 0.045
C3 0.051
C4 0.425
C5 0.453
C6 0.091
C7 -0.005
C8 0.018
C9 -0.004
C10 0.045
C11 0.027
C12 0.204
C13 0.229
O14 -0.011
C15 0.104
C16 0.181
H17 0.020
H18 0.039
H19 0.014
H20 0.095
H21 0.013
H22 0.103
H23 0.018
H24 0.023
H25 0.041
H26 0.098
H27 0.114
H28 0.026
H29 0.023
H30 0.004
H31 0.076
H32 0.033
H33 0.041
H34 0.009

Sum of the work: 2.652 eV. Energy above the relaxed shape: 2.646 eV

# COc1ccc(CC(=O)OC(=O)C[S@](C)=O)cc1

Positions:
C1 -1.563 0.880 3.721
O2 -1.198 -0.370 2.987
C3 -0.305 -0.412 2.193
C4 0.479 0.679 1.832
C5 1.486 0.512 0.881
C6 1.729 -0.719 0.292
C7 2.808 -0.889 -0.747
C8 2.228 -1.145 -2.110
O9 2.454 -2.050 -2.841
O10 1.360 -0.096 -2.482
C11 0.051 -0.422 -2.689
O12 -0.402 -1.516 -2.521
C13 -0.732 0.803 -3.045
S14 -1.076 1.836 -1.569
C15 -2.087 0.625 -0.716
O16 -1.991 2.893 -2.051
C17 0.927 -1.804 0.661
C18 -0.077 -1.657 1.600
H19 -2.383 0.712 4.410
H20 -1.850 1.641 2.992
H21 -0.685 1.222 4.272
H22 0.321 1.652 2.269
H23 2.084 1.369 0.598
H24 3.403 0.024 -0.812
H25 3.472 -1.719 -0.517
H26 -0.171 1.456 -3.709
H27 -1.692 0.534 -3.474
H28 -2.432 1.106 0.196
H29 -2.931 0.370 -1.353
H30 -1.493 -0.254 -0.470
H31 1.087 -2.771 0.202
H32 -0.702 -2.491 1.888

Displacements:
C1 0.000 0.000 0.000
O2 0.121 -0.005 -0.107
C3 0.000 0.000 0.000
C4 0.000 0.000 0.000
C5 0.000 0.000 0.000
C6 0.000 0.000 0.000
C7 0.000 0.000 0.000
C8 0.000 0.000 0.000
O9 0.000 0.000 0.000
O10 0.000 0.000 0.000
C11 0.000 0.000 0.000
O12 0.000 0.000 0.000
C13 0.000 0.000 0.000
S14 0.000 0.000 0.000
C15 0.000 0.000 0.000
O16 0.000 0.000 0.000
C17 0.000 0.000 0.000
C18 0.000 0.000 0.000
H19 0.000 0.000 0.000
H20 0.000 0.000 0.000
H21 0.000 0.000 0.000
H22 0.000 0.000 0.000
H23 0.000 0.000 0.000
H24 0.000 0.000 0.000
H25 0.000 0.000 0.000
H26 0.000 0.000 0.000
H27 0.000 0.000 0.000
H28 0.000 0.000 0.000
H29 0.000 0.000 0.000
H30 0.000 0.000 0.000
H31 0.000 0.000 0.000
H32 0.000 0.000 0.000

Forces:
C1 0.997 -0.622 -1.065
O2 -8.695 1.529 8.117
C3 6.480 0.138 -5.623
C4 0.616 0.119 -0.500
C5 -0.031 0.036 0.037
C6 0.087 0.042 -0.073
C7 -0.011 0.015 -0.014
C8 0.030 0.068 0.112
O9 0.001 -0.072 -0.080
O10 -0.067 -0.007 -0.040
C11 0.121 0.065 0.013
O12 -0.051 -0.058 -0.002
C13 -0.006 0.005 0.027
S14 0.044 -0.025 -0.013
C15 0.000 -0.013 0.009
O16 -0.032 0.028 -0.006
C17 -0.083 -0.039 0.070
C18 0.563 -0.418 -0.638
H19 0.063 -0.626 -0.261
H20 0.029 -0.103 0.017
H21 -0.062 -0.069 -0.056
H22 -0.015 -0.003 0.010
H23 0.018 -0.004 -0.015
H24 -0.003 -0.011 -0.002
H25 0.013 -0.005 -0.010
H26 0.000 0.004 -0.002
H27 -0.018 -0.003 -0.004
H28 0.001 0.008 -0.012
H29 -0.004 -0.002 -0.004
H30 0.007 -0.002 0.003
H31 0.009 -0.005 -0.009
H32 -0.003 0.032 0.016

Work:
C1 0.000
O2 0.964
C3 0.000
C4 0.000
C5 0.000
C6 0.000
C7 0.000
C8 0.000
O9 0.000
O10 0.000
C11 0.000
O12 0.000
C13 0.000
S14 0.000
C15 0.000
O16 0.000
C17 0.000
C18 0.000
H19 0.000
H20 0.000
H21 0.000
H22 0.000
H23 0.000
H24 0.000
H25 0.000
H26 0.000
H27 0.000
H28 0.000
H29 0.000
H30 0.000
H31 0.000
H32 0.000

Sum of the work: 0.964 eV. Energy above the relaxed shape: 0.838 eV

# OB(O)[C@@H]1CC[C@@H](C(F)(F)F)CC1

Positions:
O1 -2.191 -1.160 -2.398
B2 -1.387 -1.822 -1.444
O3 -1.197 -3.189 -1.426
C4 -0.706 -0.935 -0.325
C5 -1.284 0.468 -0.283
C6 -0.546 1.240 0.893
C7 0.990 1.276 0.645
C8 1.706 2.134 1.645
F9 1.182 3.345 1.738
F10 1.428 1.626 2.886
F11 3.054 2.110 1.425
C12 1.507 -0.110 0.527
C13 0.730 -0.954 -0.543
H14 -2.518 -1.856 -3.054
H15 -1.629 -3.687 -2.113
H16 -0.886 -1.451 0.651
H17 -2.312 0.432 -0.082
H18 -1.137 0.909 -1.151
H19 -0.980 2.306 0.872
H20 -0.765 0.751 1.782
H21 1.127 1.766 -0.384
H22 1.272 -0.619 1.511
H23 2.580 -0.121 0.349
H24 1.211 -1.923 -0.454
H25 1.038 -0.503 -1.528

Displacements:
O1 0.011 0.067 -0.022
B2 0.047 0.020 -0.019
O3 0.004 0.001 -0.029
C4 0.041 0.029 -0.012
C5 -0.012 -0.001 -0.043
C6 0.022 -0.038 0.049
C7 0.048 0.000 0.026
C8 0.055 0.044 -0.025
F9 -0.036 -0.013 0.041
F10 -0.048 0.033 -0.018
F11 0.079 -0.028 -0.031
C12 0.020 0.039 -0.040
C13 -0.048 0.002 -0.028
H14 0.061 -0.046 -0.018
H15 -0.020 0.008 -0.011
H16 0.050 0.001 0.000
H17 0.036 -0.039 -0.024
H18 -0.011 -0.046 0.058
H19 -0.038 0.004 0.012
H20 0.015 -0.087 -0.040
H21 -0.035 -0.010 -0.055
H22 -0.054 0.007 -0.027
H23 0.018 0.013 -0.036
H24 0.052 0.054 0.068
H25 0.028 0.019 -0.035

Forces:
O1 0.264 -2.640 -0.538
B2 -0.939 0.285 -0.437
O3 0.135 0.806 0.180
C4 -2.244 -1.393 0.091
C5 1.889 -1.693 5.120
C6 -0.521 2.333 -3.161
C7 -1.246 1.387 -2.389
C8 -0.867 -1.672 0.957
F9 1.016 0.881 -0.789
F10 1.144 -0.187 -0.223
F11 -1.375 0.788 0.618
C12 -0.666 -1.667 1.150
C13 3.748 1.693 -0.159
H14 0.508 1.709 1.210
H15 -0.139 -0.126 -0.247
H16 -0.063 0.347 -0.486
H17 -1.486 0.030 0.317
H18 0.707 2.297 -4.098
H19 0.771 -1.515 0.458
H20 -0.394 -0.675 1.783
H21 -0.043 -0.318 1.311
H22 0.635 0.395 -0.826
H23 0.021 -0.158 -0.002
H24 -0.390 -0.365 -0.371
H25 -0.465 -0.541 0.530

Work:
O1 0.081
B2 0.015
O3 0.002
C4 0.067
C5 0.121
C6 0.128
C7 0.061
C8 0.073
F9 0.040
F10 0.029
F11 0.075
C12 0.062
C13 0.086
H14 0.035
H15 -0.002
H16 0.001
H17 0.031
H18 0.176
H19 0.015
H20 0.009
H21 0.034
H22 0.005
H23 0.001
H24 0.033
H25 0.021

Sum of the work: 1.196 eV. Energy above the relaxed shape: 1.168 eV